Calculated geometry and vibrations (isolated molecules, Å, at the energy minimum)

FC(F)(F)COCOCCCl, C5H8ClF3O2:

19
FC(F)(F)COCOCCCl C5H8ClF3O2
C -1.159 2.252 1.525
H 0.217 -0.678 -1.825
O 0.059 1.277 -0.303
H 0.323 -3.180 -2.130
H -1.955 1.135 -0.082
Cl -1.381 -2.685 -0.596
C 1.200 0.570 0.121
H 1.991 0.887 -0.559
C -1.059 1.113 0.534
O 1.011 -0.811 0.082
C 0.314 -2.708 -1.152
C 0.876 -1.316 -1.234
H 0.875 -3.312 -0.445
H -1.029 0.170 1.080
F -2.246 2.099 2.289
F -0.097 2.302 2.339
F -1.250 3.435 0.920
H 1.859 -1.356 -1.717
H 1.455 0.806 1.152

Frequencies (harmonic, cm-1): 20, 27, 55, 71, 119, 157, 233, 249, 282, 336, 375, 451, 483, 537, 554, 634, 680, 700, 837, 849, 959, 985, 997, 1034, 1082, 1118, 1171, 1193, 1201, 1222, 1246, 1278, 1316, 1332, 1337, 1349, 1424, 1434, 1452, 1480, 1496, 1514, 1529, 3004, 3054, 3076, 3082, 3099, 3128, 3138, 3163
Zero-point energy: 88.0 kcal/mol
Entropy at 298.15 K (vibrations below 60 cm^-1 counted as 60): 454.6 J/(mol K)
Rotational constants (GHz): 1.671, 0.427, 0.375

C[C@@H]1C[C@@]2(C(C)(C)CS(C)(=O)=O)CNC[C@H]2CN1, C13H26N2O2S:

44
C[C@@H]1C[C@@]2(C(C)(C)CS(C)(=O)=O)CNC[C@H]2CN1 C13H26N2O2S
H -0.956 3.340 1.971
H 1.678 -1.217 1.108
C -0.731 -0.033 -2.055
H 0.327 -1.096 3.237
C 1.627 -0.699 -1.673
H 2.605 3.765 0.774
O -2.253 -2.694 -2.043
N -0.700 3.038 1.044
O 0.007 -3.185 -2.940
H -2.574 2.145 1.060
H 2.067 1.491 -0.129
H -1.371 -5.332 -1.701
S -0.888 -3.078 -1.820
H 0.655 2.041 -1.009
H 1.918 0.257 -2.106
H -0.469 0.995 -2.297
H -0.674 -0.608 -2.978
H 0.113 -4.954 -0.783
C -1.121 0.563 0.854
C 0.300 0.301 0.263
H 1.298 4.742 1.455
H -1.501 -4.569 -0.093
H 1.288 4.352 -0.263
N -0.022 -0.882 2.312
H 1.607 -1.439 -2.471
C 1.534 3.967 0.726
C 0.245 -0.604 -1.018
C 0.730 2.709 1.008
H 1.059 2.312 1.977
C 1.042 -0.395 1.434
H 0.685 -2.573 -0.198
H -1.836 -0.123 0.396
C 0.989 1.643 -0.049
C -0.180 -2.024 -0.573
H -1.766 -0.062 -1.721
H 1.690 0.333 1.935
H -0.923 -1.999 0.223
C -1.004 0.199 2.332
H -0.665 1.071 2.910
H -1.949 -0.142 2.753
C -1.604 1.984 0.587
H -1.765 2.096 -0.487
H 2.394 -0.992 -0.954
C -0.906 -4.644 -0.998

Frequencies (harmonic, cm-1): 43, 56, 80, 93, 127, 158, 169, 192, 204, 208, 236, 249, 252, 264, 290, 293, 304, 328, 338, 353, 359, 374, 392, 430, 443, 454, 476, 483, 504, 535, 606, 620, 674, 707, 738, 752, 773, 817, 839, 858, 869, 894, 911, 931, 947, 958, 970, 978, 990, 999, 1012, 1021, 1042, 1056, 1072, 1103, 1114, 1135, 1139, 1152, 1170, 1174, 1187, 1194, 1211, 1232, 1257, 1263, 1273, 1282, 1292, 1307, 1320, 1327, 1350, 1351, 1364, 1366, 1382, 1393, 1405, 1409, 1412, 1417, 1433, 1443, 1449, 1463, 1464, 1477, 1484, 1490, 1502, 1507, 1509, 1514, 1520, 1521, 1528, 1537, 2956, 2963, 2989, 3030, 3036, 3036, 3043, 3054, 3058, 3060, 3063, 3079, 3084, 3086, 3090, 3109, 3112, 3117, 3125, 3127, 3135, 3141, 3167, 3175, 3535, 3559
Zero-point energy: 246.6 kcal/mol
Entropy at 298.15 K (vibrations below 60 cm^-1 counted as 60): 567.2 J/(mol K)
Rotational constants (GHz): 0.771, 0.234, 0.221

C[C@@H]1C[C@]2(C(C)(C)CS(C)(=O)=O)CNC[C@@H]2CN1, C13H26N2O2S:

44
C[C@@H]1C[C@]2(C(C)(C)CS(C)(=O)=O)CNC[C@@H]2CN1 C13H26N2O2S
C 1.109 -0.040 -1.310
H -1.711 1.754 0.535
C 2.524 -0.645 -1.157
C -1.359 -1.472 -0.626
H -1.474 -1.142 -1.660
H 0.120 1.563 -2.377
C -2.593 -3.546 0.881
C 0.934 2.624 -0.109
H -2.435 -3.046 1.830
H -0.081 2.876 -0.424
C 1.395 -1.037 0.846
H 0.516 -0.740 -1.896
C 1.517 3.810 0.636
C -1.308 -0.606 1.755
O -3.077 -3.113 -1.611
N 2.717 -0.820 0.281
H -0.817 -1.520 2.088
S -2.896 -2.363 -0.400
H 1.509 4.697 0.005
H -1.743 -4.163 0.603
H -0.974 0.201 2.404
H 1.418 -0.900 1.928
H 0.269 1.583 1.654
H -2.382 -0.713 1.893
H 0.951 4.017 1.544
C -0.995 -0.282 0.287
C 1.132 1.284 -2.077
H -3.497 -4.151 0.915
H -0.602 -2.258 -0.625
C 0.540 0.035 0.144
N 1.688 2.403 -1.339
H 3.355 -1.572 0.495
H -1.659 1.221 -1.148
C -1.870 0.905 -0.127
H 3.293 0.017 -1.561
H 2.656 2.210 -1.099
O -3.936 -1.482 0.049
H -2.920 0.623 -0.069
C 0.916 1.390 0.797
H 2.582 -1.589 -1.710
H 1.931 1.282 1.188
H 1.003 -2.044 0.639
H 2.550 3.603 0.925
H 1.703 1.148 -2.998

Frequencies (harmonic, cm-1): 43, 58, 83, 95, 104, 142, 180, 198, 207, 219, 240, 243, 257, 282, 300, 312, 317, 334, 341, 353, 374, 381, 389, 429, 461, 475, 478, 483, 498, 535, 584, 623, 648, 711, 755, 771, 811, 815, 833, 858, 875, 883, 910, 936, 957, 969, 975, 979, 983, 994, 1017, 1025, 1030, 1044, 1070, 1083, 1117, 1129, 1140, 1157, 1175, 1181, 1192, 1205, 1211, 1233, 1251, 1256, 1280, 1292, 1302, 1306, 1318, 1333, 1338, 1351, 1354, 1369, 1377, 1389, 1401, 1408, 1414, 1415, 1426, 1446, 1449, 1463, 1466, 1476, 1483, 1493, 1500, 1504, 1509, 1515, 1518, 1523, 1534, 1538, 2947, 2987, 3028, 3030, 3034, 3043, 3046, 3049, 3053, 3054, 3067, 3076, 3078, 3080, 3090, 3104, 3113, 3122, 3126, 3128, 3129, 3138, 3166, 3194, 3472, 3557
Zero-point energy: 246.7 kcal/mol
Entropy at 298.15 K (vibrations below 60 cm^-1 counted as 60): 565.8 J/(mol K)
Rotational constants (GHz): 0.708, 0.235, 0.219